# Calculated proton affinities (gas phase, 298.15 K, ±0.5 kcal/mol)

## COC(=O)CC=NC[N+](=O)[O-]

ion formed: atom, proton affinity (kcal/mol)
COC(=O)CC=[NH+]C[N+](=O)[O-]: N, 215.2

## COC(=O)CN=CCBr

COC(=O)C[NH+]=CCBr: N, 219.5
COC(=[OH+])CN=CCBr: O, 208.2

## COC(=O)CN=CCC(=O)O

COC(=O)C[NH+]=CCC(=O)O: N, 221.8
COC(=[OH+])CN=CCC(=O)O: O, 214.0

## COC(=O)CN=CCC(C)(C)C

COC(=O)C[NH+]=CCC(C)(C)C: N, 228.9